A relaxed molecule, calculated positions (Å). Atoms in the order of the SMILES, hydrogens last

Positions:
C1 -0.231 -3.290 0.061
C2 0.476 -1.973 -0.083
O3 1.478 -1.866 -0.767
C4 -0.114 -0.805 0.669
C5 0.720 0.477 0.629
C6 0.632 1.208 -0.679
O7 1.366 0.708 -1.702
C8 -0.131 2.290 -0.896
C9 -0.955 2.942 0.145
Cl10 -2.547 2.095 0.419
H11 -0.224 -3.599 1.106
H12 0.256 -4.042 -0.552
H13 -1.275 -3.182 -0.235
H14 -0.257 -1.129 1.703
H15 -1.118 -0.618 0.279
H16 0.370 1.127 1.427
H17 1.766 0.237 0.836
H18 1.673 -0.177 -1.452
H19 -0.175 2.684 -1.901
H20 -1.226 3.953 -0.134
H21 -0.486 2.961 1.124

Bonds of each atom but hydrogen, with their lengths:
C1: C2 1.502, H11 1.090, H12 1.086, H13 1.091
C2: C1 1.502, O3 1.218, C4 1.509
O3: C2 1.218
C4: C2 1.509, C5 1.530, H14 1.093, H15 1.093
C5: C4 1.530, C6 1.501, H16 1.087, H17 1.093
C6: C5 1.501, O7 1.355, C8 1.342
O7: C6 1.355, H18 0.970
C8: C6 1.342, C9 1.479, H19 1.080
C9: C8 1.479, Cl10 1.824, H20 1.083, H21 1.086
Cl10: C9 1.824

Double bonds: C2=O3, C6=C8

SMILES: CC(=O)CC/C(O)=C\CCl